**Computed heats of reaction (isolated molecules, 298.15 K, machine-learned potential, ±3 kJ/mol)**

reaction	type	heat of reaction (kJ/mol)	Gibbs energy of reaction (kJ/mol)
NCC(N)C(=O)NC(Cl)CO + Cl (hydrogen chloride) = NCC(N)C(=O)NCCO + ClCl (chlorine)	reverse of the chlorination of a saturated carbon	126	125
OCC1CCCC(CO)C1 = O=CC1CCCC(CO)C1 + [H][H] (hydrogen)	reverse of the hydrogenation of the C=O bond	71	35
CBr (bromomethane) + CCCSC = CSCCCBr + C (methane)	reverse of the exchange of groups with methane	-21	-13
CC(=O)OCC(=O)c1cc(O)cc(Cl)c1 + Cl (hydrogen chloride) = CC(=O)OCC(=O)c1cccc(O)c1 + ClCl (chlorine)	reverse of the chlorination of the aromatic ring	120	117
CC#CC=NOC(=O)Cc1cc([N+](=O)[O-])co1 + O (water) = CC#CC=NOC(=O)Cc1ccco1 + O[N+](=O)[O-] (nitric acid)	reverse of the nitration of the aromatic ring with nitric acid	112	106
N#CC(O)(CCc1ccc([N+](=O)[O-])cc1)C(N)=O + O (water) = N#CC(O)(CCc1ccccc1)C(N)=O + O[N+](=O)[O-] (nitric acid)	reverse of the nitration of the aromatic ring with nitric acid	128	120